# Computed proton affinities (gas phase, 298.15 K, machine-learned potential, ±0.4 kcal/mol)

## CC=NC(C)=O

| ion formed | atom | proton affinity (kcal/mol) |
| --- | --- | --- |
| CC=[NH+]C(C)=O | N | 214.2 |
| CC=NC(C)=[OH+] | O | 205.6 |

## CCC(=O)N=CC(=O)OC

| ion formed | atom | proton affinity (kcal/mol) |
| --- | --- | --- |
| CCC(=O)[NH+]=CC(=O)OC | N | 210.2 |
| CCC(=[OH+])N=CC(=O)OC | O | 206.8 |
| CCC(=O)N=CC(=[OH+])OC | O | 197.4 |
| CCC(=O)N=CC(=O)[OH+]C | O | 180.0 |

## CCC(=O)N=CN

| ion formed | atom | proton affinity (kcal/mol) |
| --- | --- | --- |
| CCC(=O)[NH+]=CN | N | 226.9 |
| CCC(=[OH+])N=CN | O | 215.0 |